# Electron affinities of radicals (computed, isolated molecules, 298.15 K, from a machine-learned potential, ±0.02 eV)

radical: anion | electron affinity (eV)
CC(=O)Oc1ncc(C([NH])=O)cn1: CC(=O)Oc1ncc(C([NH-])=O)cn1 | 3.620
[CH2]C(=O)Oc1ncc(C2CC2)cn1: [CH2-]C(=O)Oc1ncc(C2CC2)cn1 | 2.150
[CH2]C(=O)Oc1ncc(CN)cn1: [CH2-]C(=O)Oc1ncc(CN)cn1 | 2.240
CC(=O)Oc1ncc(C[NH])cn1: CC(=O)Oc1ncc(C[NH-])cn1 | 1.561